**Computed enthalpies of homolysis (isolated molecules, 298.15 K, ±0.6 kcal/mol)**

COC(=O)C1CCN(C#N)CC1

{"bond": "C-N", "radicals_formed": "COC(=O)C1CC[N]CC1 + [C]#N", "enthalpy_of_homolysis_kcal_per_mol": 111.1}
{"bond": "C-H", "radicals_formed": "COC(=O)C1[CH]CN(C#N)CC1 + hydrogen atom, [H]", "enthalpy_of_homolysis_kcal_per_mol": 101.7}
{"bond": "C-O", "radicals_formed": "methoxy radical, C[O] + N#CN1CCC([C]=O)CC1", "enthalpy_of_homolysis_kcal_per_mol": 100.8}
{"bond": "C-H", "radicals_formed": "[CH2]OC(=O)C1CCN(C#N)CC1 + hydrogen atom, [H]", "enthalpy_of_homolysis_kcal_per_mol": 99.6}
{"bond": "C-H", "radicals_formed": "COC(=O)C1C[CH]N(C#N)CC1 + hydrogen atom, [H]", "enthalpy_of_homolysis_kcal_per_mol": 94.8}
{"bond": "C-C", "radicals_formed": "CO[C]=O + N#CN1CC[CH]CC1", "enthalpy_of_homolysis_kcal_per_mol": 92.3}
{"bond": "C-H", "radicals_formed": "COC(=O)[C]1CCN(C#N)CC1 + hydrogen atom, [H]", "enthalpy_of_homolysis_kcal_per_mol": 91.2}
{"bond": "C-O", "radicals_formed": "methyl radical, [CH3] + N#CN1CCC(C([O])=O)CC1", "enthalpy_of_homolysis_kcal_per_mol": 88.3}

CC(=O)c1ccncc1SC1(CCO)CCCNC1

{"bond": "C-H", "radicals_formed": "CC(=O)c1[c]cncc1SC1(CCO)CCCNC1 + hydrogen atom, [H]", "enthalpy_of_homolysis_kcal_per_mol": 113.1}
{"bond": "C-H", "radicals_formed": "CC(=O)c1ccn[c]c1SC1(CCO)CCCNC1 + hydrogen atom, [H]", "enthalpy_of_homolysis_kcal_per_mol": 109.1}
{"bond": "C-H", "radicals_formed": "CC(=O)c1c[c]ncc1SC1(CCO)CCCNC1 + hydrogen atom, [H]", "enthalpy_of_homolysis_kcal_per_mol": 107.6}
{"bond": "O-H", "radicals_formed": "CC(=O)c1ccncc1SC1(CC[O])CCCNC1 + hydrogen atom, [H]", "enthalpy_of_homolysis_kcal_per_mol": 106.2}
{"bond": "C-H", "radicals_formed": "CC(=O)c1ccncc1SC1(CCO)C[CH]CNC1 + hydrogen atom, [H]", "enthalpy_of_homolysis_kcal_per_mol": 100.1}
{"bond": "C-H", "radicals_formed": "CC(=O)c1ccncc1SC1(CCO)[CH]CCNC1 + hydrogen atom, [H]", "enthalpy_of_homolysis_kcal_per_mol": 98.3}
{"bond": "C-H", "radicals_formed": "CC(=O)c1ccncc1SC1([CH]CO)CCCNC1 + hydrogen atom, [H]", "enthalpy_of_homolysis_kcal_per_mol": 97.4}
{"bond": "C-H", "radicals_formed": "[CH2]C(=O)c1ccncc1SC1(CCO)CCCNC1 + hydrogen atom, [H]", "enthalpy_of_homolysis_kcal_per_mol": 96.7}
{"bond": "C-C", "radicals_formed": "acetyl radical, C[C]=O + OCCC1(Sc2[c]ccnc2)CCCNC1", "enthalpy_of_homolysis_kcal_per_mol": 95.5}
{"bond": "N-H", "radicals_formed": "CC(=O)c1ccncc1SC1(CCO)CCC[N]C1 + hydrogen atom, [H]", "enthalpy_of_homolysis_kcal_per_mol": 95.2}
{"bond": "C-H", "radicals_formed": "CC(=O)c1ccncc1SC1(C[CH]O)CCCNC1 + hydrogen atom, [H]", "enthalpy_of_homolysis_kcal_per_mol": 94.7}
{"bond": "C-O", "radicals_formed": "[CH2]CC1(Sc2cnccc2C(C)=O)CCCNC1 + hydroxyl radical, [OH]", "enthalpy_of_homolysis_kcal_per_mol": 94.3}
{"bond": "C-H", "radicals_formed": "CC(=O)c1ccncc1SC1(CCO)CC[CH]NC1 + hydrogen atom, [H]", "enthalpy_of_homolysis_kcal_per_mol": 92.1}
{"bond": "C-H", "radicals_formed": "CC(=O)c1ccncc1SC1(CCO)[CH]NCCC1 + hydrogen atom, [H]", "enthalpy_of_homolysis_kcal_per_mol": 88.3}
{"bond": "C-C", "radicals_formed": "[CH2]C1(Sc2cnccc2C(C)=O)CCCNC1 + [CH2]O", "enthalpy_of_homolysis_kcal_per_mol": 86.5}
{"bond": "C-S", "radicals_formed": "CC(=O)c1[c]cncc1 + OCCC1([S])CCCNC1", "enthalpy_of_homolysis_kcal_per_mol": 86.1}
{"bond": "C-C", "radicals_formed": "CC(=O)c1ccncc1S[C]1CCCNC1 + [CH2]CO", "enthalpy_of_homolysis_kcal_per_mol": 86.1}
{"bond": "C-C", "radicals_formed": "methyl radical, [CH3] + O=[C]c1ccncc1SC1(CCO)CCCNC1", "enthalpy_of_homolysis_kcal_per_mol": 85.5}
{"bond": "C-S", "radicals_formed": "CC(=O)c1ccncc1[S] + OCC[C]1CCCNC1", "enthalpy_of_homolysis_kcal_per_mol": 66.3}